Reaction enthalpies from bond strengths (calculated, gas phase, 298.15 K, bond dissociation enthalpies in kcal/mol, machine-learned potential, ±0.5 kcal/mol):

CC(=O)NCOC(=O)C(O)C(C)C + hydrogen chloride (Cl) → CC(C)C(O)Cl + CC(=O)NCOC=O: ΔH 10.7 kcal/mol
  broken: C-C in CC(=O)NCOC(=O)C(O)C(C)C 92.1, Cl-H in hydrogen chloride (Cl) 103.0
  formed: C-Cl in CC(C)C(O)Cl 85.0, C-H in CC(=O)NCOC=O 99.4

ClN1CCN(Br)CC1 + hydrogen ([H][H]) → ClN1CCNCC1 + hydrogen bromide (Br): ΔH -31.1 kcal/mol
  broken: N-Br in ClN1CCN(Br)CC1 47.5, H-H in hydrogen ([H][H]) 104.1
  formed: N-H in ClN1CCNCC1 95.5, Br-H in hydrogen bromide (Br) 87.2